Calculated enthalpies of homolysis (gas phase, 298.15 K, from a machine-learned potential, ±2 kJ/mol)

**CC(=O)C(O)Cl**

bond: radicals formed; enthalpy of homolysis (kJ/mol)
C-Cl: CC(=O)[CH]O + chlorine atom, [Cl]; 280.7
C-C: acetyl radical, C[C]=O + O[CH]Cl; 338.2
C-H: CC(=O)[C](O)Cl + hydrogen atom, [H]; 347.5
C-O: CC(=O)[CH]Cl + hydroxyl radical, [OH]; 375.2
C-C: methyl radical, [CH3] + O=[C]C(O)Cl; 376.3
C-H: [CH2]C(=O)C(O)Cl + hydrogen atom, [H]; 402.5
O-H: CC(=O)C([O])Cl + hydrogen atom, [H]; 437.7

**COCN=CCC(=O)OC**

C-N: [CH2]OC + COC(=O)CC=[N]; 316.1
C-O: methoxy radical, C[O] + [CH2]N=CCC(=O)OC; 322.1
C-H: CO[CH]N=CCC(=O)OC + hydrogen atom, [H]; 336.8
C-C: [CH2]C=NCOC + CO[C]=O; 345.2
C-O: methyl radical, [CH3] + COC(=O)CC=NC[O]; 348.8
C-C: [CH]=NCOC + [CH2]C(=O)OC; 364.0
C-H: COCN=C[CH]C(=O)OC + hydrogen atom, [H]; 365.0
C-O: COCN=CCC([O])=O + methyl radical, [CH3]; 370.1
C-H: [CH2]OCN=CCC(=O)OC + hydrogen atom, [H]; 404.3
C-H: COCN=[C]CC(=O)OC + hydrogen atom, [H]; 414.8
C-H: [CH2]OC(=O)CC=NCOC + hydrogen atom, [H]; 416.7
C-O: COCN=CC[C]=O + methoxy radical, C[O]; 426.2

**O=CN1CCC(F)CC1=O**

C-H: O=CN1[CH]CC(F)CC1=O + hydrogen atom, [H]; 394.0
C-H: O=CN1CCC(F)[CH]C1=O + hydrogen atom, [H]; 397.7
C-H: O=[C]N1CCC(F)CC1=O + hydrogen atom, [H]; 406.9
C-N: formyl radical, [CH]=O + O=C1CC(F)CC[N]1; 415.8
C-H: O=CN1CC[C](F)CC1=O + hydrogen atom, [H]; 416.2
C-H: O=CN1C[CH]C(F)CC1=O + hydrogen atom, [H]; 422.2
C-F: O=CN1CC[CH]CC1=O + fluorine atom, [F]; 472.3

**C#CCC[SiH2]c1ccco1**

C-C: C#C[CH2] + [CH2][SiH2]c1ccco1; 318.1
C-Si: C#CC[CH2] + [SiH2]c1ccco1; 362.8
C-H: C#C[CH]C[SiH2]c1ccco1 + hydrogen atom, [H]; 363.0
Si-H: C#CCC[SiH]c1ccco1 + hydrogen atom, [H]; 383.1
C-H: C#CC[CH][SiH2]c1ccco1 + hydrogen atom, [H]; 412.0
C-Si: C#CCC[SiH2] + [c]1ccco1; 460.6
C-H: C#CCC[SiH2]c1cc[c]o1 + hydrogen atom, [H]; 498.8
C-H: C#CCC[SiH2]c1[c]cco1 + hydrogen atom, [H]; 500.0
C-H: C#CCC[SiH2]c1c[c]co1 + hydrogen atom, [H]; 501.2
C-C: [C]#C + [CH2]C[SiH2]c1ccco1; 513.5
C-H: [C]#CCC[SiH2]c1ccco1 + hydrogen atom, [H]; 557.5

**O=C(CCl)NCc1ccncc1**

C-Cl: [CH2]C(=O)NCc1ccncc1 + chlorine atom, [Cl]; 335.5
C-H: O=C(CCl)N[CH]c1ccncc1 + hydrogen atom, [H]; 344.4
C-C: O=[C]NCc1ccncc1 + [CH2]Cl; 360.5
C-N: [NH]C(=O)CCl + [CH2]c1ccncc1; 364.5
C-H: O=C([CH]Cl)NCc1ccncc1 + hydrogen atom, [H]; 390.2
C-C: [CH2]NC(=O)CCl + [c]1ccncc1; 399.7
C-N: O=[C]CCl + [NH]Cc1ccncc1; 412.6
C-H: O=C(CCl)NCc1c[c]ncc1 + hydrogen atom, [H]; 448.2
N-H: O=C(CCl)[N]Cc1ccncc1 + hydrogen atom, [H]; 461.8
C-H: O=C(CCl)NCc1[c]cncc1 + hydrogen atom, [H]; 472.8

**NCNC(=O)CC(F)(F)F**

C-N: amino radical, [NH2] + [CH2]NC(=O)CC(F)(F)F; 348.8
C-C: NCN[C]=O + [CH2]C(F)(F)F; 369.4
C-H: N[CH]NC(=O)CC(F)(F)F + hydrogen atom, [H]; 392.3
C-N: [CH2]N + [NH]C(=O)CC(F)(F)F; 394.5
C-C: [CH2]C(=O)NCN + F[C](F)F; 398.1
C-N: [NH]CN + O=[C]CC(F)(F)F; 412.6
C-H: NCNC(=O)[CH]C(F)(F)F + hydrogen atom, [H]; 424.4
N-H: [NH]CNC(=O)CC(F)(F)F + hydrogen atom, [H]; 427.4
N-H: NC[N]C(=O)CC(F)(F)F + hydrogen atom, [H]; 458.0
C-F: NCNC(=O)C[C](F)F + fluorine atom, [F]; 532.0

**CS(=O)(=O)c1cnc(O)cn1**

C-S: methyl radical, [CH3] + O=[S](=O)c1cnc(O)cn1; 312.6
C-S: C[S](=O)=O + Oc1cn[c]cn1; 318.9
O-H: CS(=O)(=O)c1cnc([O])cn1 + hydrogen atom, [H]; 408.1
C-H: [CH2]S(=O)(=O)c1cnc(O)cn1 + hydrogen atom, [H]; 432.6
C-H: CS(=O)(=O)c1cnc(O)[c]n1 + hydrogen atom, [H]; 458.7
C-H: CS(=O)(=O)c1[c]nc(O)cn1 + hydrogen atom, [H]; 462.7
C-O: CS(=O)(=O)c1cn[c]cn1 + hydroxyl radical, [OH]; 478.0

**CC1CC(c2ccccc2)CO1**

C-H: CC1C[C](c2ccccc2)CO1 + hydrogen atom, [H]; 355.0
C-C: methyl radical, [CH3] + [CH]1CC(c2ccccc2)CO1; 361.7
C-H: C[C]1CC(c2ccccc2)CO1 + hydrogen atom, [H]; 389.2
C-H: CC1CC(c2ccccc2)[CH]O1 + hydrogen atom, [H]; 390.2
C-H: CC1[CH]C(c2ccccc2)CO1 + hydrogen atom, [H]; 412.3
C-C: CC1C[CH]CO1 + phenyl radical, [c]1ccccc1; 421.0
C-H: [CH2]C1CC(c2ccccc2)CO1 + hydrogen atom, [H]; 430.5
C-H: CC1CC(c2[c]cccc2)CO1 + hydrogen atom, [H]; 470.0
C-H: CC1CC(c2c[c]ccc2)CO1 + hydrogen atom, [H]; 470.4
C-H: CC1CC(c2cc[c]cc2)CO1 + hydrogen atom, [H]; 472.4